Enthalpies of isomers (computed, gas phase, 298.15 K)

**C8H14O3 (±0.009 eV)**

isomer                      relative enthalpy (eV)
CC(C)[C@@H](O)/C=C\CC(=O)O  0.000
CC(C)[C@@H](O)/C=C/CC(=O)O  0.023

**C8H8BNO4S (±0.03 eV)**

isomer                                 relative enthalpy (eV)
O=[N+]([O-])c1ccc(CC(=S)B(O)O)cc1      4.067
O=C1NC(=O)[C@@H](c2cccs2)[C@@H]1B(O)O  0.000
O=[N+]([O-])c1ccc(C(=S)CB(O)O)cc1      3.894

**C14H20F2N6OSi (±0.015 eV)**

isomer                                                        relative enthalpy (eV)
C#CC[Si@@](CF)(CCN)/C(=N/[C@]1(NC(C)=O)C[C@@H]1F)c1ncn[nH]1   0.100
C#CC[Si@@](CF)(CCN)/C(=N\[C@@]1(NC(C)=O)C[C@@H]1F)c1ncn[nH]1  0.177
C#CC[Si@@](CF)(CCN)/C(=N/[C@@]1(NC(C)=O)C[C@H]1F)c1ncn[nH]1   0.000
C#CC[Si@@](CF)(CCN)/C(=N/[C@]1(NC(C)=O)C[C@H]1F)c1ncn[nH]1    0.121

**C5H11NO3S (±0.02 eV)**

isomer                    relative enthalpy (eV)
CS(=O)(=O)[C@@H](CN)CC=O  0.000
CCOC1(S(N)(=O)=O)CC1      0.743
CN(C[S@@](C)=O)C(=O)CO    0.151
C[S@@](=O)COC(=O)CCN      0.082